Conformers (computed, gas phase, atoms numbered as in the SMILES, hydrogens last, ±0.004 eV)

CS/C(=N\O)c1c(N)nnnc1Cl:

conformer,shape,ΔE (eV)
1,C1-S2-C3-N4 -48°; C3-N4-O5-H17 178°; S2-C3-C6-C7 112°; C6-C7-N8-H18 24°,0.000
2,C1-S2-C3-N4 47°; C3-N4-O5-H17 175°; S2-C3-C6-C7 129°; C6-C7-N8-H18 27°; hydrogen bond N8-H···N4 2.20 Å,0.010
3,C1-S2-C3-N4 80°; C3-N4-O5-H17 7°; S2-C3-C6-C7 128°; C6-C7-N8-H18 173°; hydrogen bond N8-H···N4 2.19 Å,0.035
4,C1-S2-C3-N4 -37°; C3-N4-O5-H17 -178°; S2-C3-C6-C7 -66°; C6-C7-N8-H18 29°,0.042
5,C1-S2-C3-N4 73°; C3-N4-O5-H17 12°; S2-C3-C6-C7 -133°; C6-C7-N8-H18 -21°; hydrogen bond N8-H···N4 2.09 Å,0.046

CS/C(=N\O)c1cc(O[C@@H]2CCNC2)c(C(N)=O)cc1[N+](=O)[O-]:

conformer,shape,ΔE (eV)
1,C1-S2-C3-N4 -49°; C3-N4-O5-H27 178°; S2-C3-C6-C7 120°; C7-C8-O9-C10 9°; C8-O9-C10-C11 -176°,0.000
2,C1-S2-C3-N4 37°; C3-N4-O5-H27 176°; S2-C3-C6-C7 51°; C7-C8-O9-C10 -2°; C8-O9-C10-C11 -173°,0.098
3,C1-S2-C3-N4 81°; C3-N4-O5-H27 7°; S2-C3-C6-C7 128°; C7-C8-O9-C10 6°; C8-O9-C10-C11 -179°,0.102
4,C1-S2-C3-N4 -46°; C3-N4-O5-H27 180°; S2-C3-C6-C7 82°; C7-C8-O9-C10 9°; C8-O9-C10-C11 62°,0.166
5,C1-S2-C3-N4 48°; C3-N4-O5-H27 -179°; S2-C3-C6-C7 -118°; C7-C8-O9-C10 -51°; C8-O9-C10-C11 -73°,0.203